# Calculated torsional energies (isolated molecules, the rest relaxed at each angle, atoms numbered as in the SMILES, hydrogens last, machine-learned potential, ±0.1 kcal/mol)

## C=C(C)c1ccccn1

C1-C2-C4-C5 angle (degrees)  energy (kcal/mol)
-165                         0.2
-150                         0.9
-135                         2.0
-120                         3.1
-105                         3.8
-90                          3.7
-75                          2.7
-60                          1.5
-45                          0.6
-30                          0.1
-15                          0.1
0                            0.2
15                           0.1
30                           0.1
45                           0.6
60                           1.5
75                           2.7
90                           3.7
105                          3.8
120                          3.1
135                          2.0
150                          0.9
165                          0.2
180                          0.0

## N#CCC1=CCC1

C2-C3-C4-C5 angle (degrees)  energy (kcal/mol)
-165                         1.6
-150                         1.0
-135                         0.6
-120                         0.6
-105                         0.9
-90                          1.5
-75                          2.1
-60                          2.3
-45                          1.8
-30                          1.0
-15                          0.3
0                            0.0
15                           0.3
30                           1.0
45                           1.8
60                           2.3
75                           2.1
90                           1.5
105                          0.9
120                          0.6
135                          0.6
150                          1.0
165                          1.6
180                          1.8